## Heats of reaction, computed (isolated molecules, 298.15 K, machine-learned potential, ±0.03 eV)

reaction,reaction enthalpy (eV),ΔG (eV)
Oc1ccn[nH]1 + ClCl → Oc1[nH]ncc1Cl + Cl,-1.155,-1.134
Oc1ccn[nH]1 + O[N+](=O)[O-] → O=[N+]([O-])c1cc(O)[nH]n1 + O,-1.165,-1.113
Oc1ccn[nH]1 + ClCl → Oc1cc(Cl)n[nH]1 + Cl,-1.212,-1.195
Oc1ccn[nH]1 + O[N+](=O)[O-] → O=[N+]([O-])c1cn[nH]c1O + O,-1.493,-1.402
C=Cc1cccc(S)n1 + Br → CC(Br)c1cccc(S)n1,-0.687,-0.220
C=Cc1cccc(S)n1 + ClCl → C=Cc1nc(S)ccc1Cl + Cl,-1.192,-1.175
C=Cc1cccc(S)n1 + O[N+](=O)[O-] → C=Cc1ccc([N+](=O)[O-])c(S)n1 + O,-1.082,-1.010
C=Cc1cccc(S)n1 + [H][H] → CCc1cccc(S)n1,-1.232,-0.870
C=Cc1cccc(S)n1 + O[N+](=O)[O-] → C=Cc1nc(S)ccc1[N+](=O)[O-] + O,-1.080,-1.025
C=Cc1cccc(S)n1 + O → CC(O)c1cccc(S)n1,-0.474,0.016
C=Cc1cccc(S)n1 + Cl → CC(Cl)c1cccc(S)n1,-0.604,-0.137
C=Cc1cccc(S)n1 + Cl → Sc1cccc(CCCl)n1,-0.573,-0.113
CC(=O)CC(=O)NCBr + ClCl → CC(=O)CC(=O)NC(Cl)Br + Cl,-1.080,-1.054
CC(=O)CC(=O)NCBr + C → CC(=O)NCBr + CC(C)=O,0.137,-0.015
CC(=O)CC(=O)NCBr + CO → COC(C)(O)CC(=O)NCBr,-0.474,0.127
CC(=O)CC(=O)NCBr + C#N → CC(O)(C#N)CC(=O)NCBr,-0.441,0.073
CC(=O)CC(=O)NCBr + O → CC(=O)CC(=O)O + NCBr,0.192,0.119
CC(=O)CC(=O)NCBr + Cl → CC(=O)CC(=O)NCCl + Br,0.106,0.091
CC(=O)CC(=O)NCBr + CN → CN=C(C)CC(=O)NCBr + O,-0.049,-0.011
CC(=O)CC(=O)NCBr + ClCl → O=C(CCl)CC(=O)NCBr + Cl,-0.968,-0.937
c1ccc2c(c1)CCC1CCC21 + [H][H] → CCC1CCCc2ccccc21,-1.371,-1.057
c1ccc2c(c1)CCC1CCC21 + ClCl → Clc1cccc2c1CCC1CCC21 + Cl,-1.296,-1.275
c1ccc2c(c1)CCC1CCC21 + O[N+](=O)[O-] → O=[N+]([O-])c1cccc2c1C1CCC1CC2 + O,-1.268,-1.205
c1ccc2c(c1)CCC1CCC21 + O[N+](=O)[O-] → O=[N+]([O-])c1ccc2c(c1)CCC1CCC21 + O,-1.376,-1.318
c1ccc2c(c1)CCC1CCC21 + ClCl → Clc1ccc2c(c1)C1CCC1CC2 + Cl,-1.295,-1.276
c1ccc2c(c1)CCC1CCC21 + ClCl → ClC1Cc2ccccc2C2CCC12 + Cl,-1.400,-1.377
c1ccc2c(c1)CCC1CCC21 + [H][H] → CC1CCc2ccccc2C1C,-1.445,-1.119
c1ccc2c(c1)CCC1CCC21 + ClCl → ClC1CC2CCC2c2ccccc21 + Cl,-1.338,-1.315
C=C(C)CPB(O)O + Cl → CC(CCl)CPB(O)O,-0.521,-0.078
C=C(C)CPB(O)O + C → C=CCPB(O)O + CC,0.232,0.186
C=C(C)CPB(O)O + C=CC=C → CC1(CPB(O)O)CC=CCC1,-1.633,-0.983
C=C(C)CPB(O)O + ClCl → C=C(C)C(Cl)PB(O)O + Cl,-1.207,-1.204
C=C(C)CPB(O)O + Br → CC(CBr)CPB(O)O,-0.558,-0.092
C=C(C)CPB(O)O + O → CC(C)(O)CPB(O)O,-0.595,-0.072
C=C(C)CPB(O)O + BrBr → CC(Br)(CBr)CPB(O)O,-1.298,-0.777
C=C(C)CPB(O)O + [H][H] → CC(C)CPB(O)O,-1.166,-0.800
CC(C)(C)C1CCC(N)C([N+](=O)[O-])C1 + C → CC(C)C + CC1CCC(N)C([N+](=O)[O-])C1,0.178,0.097
CC(C)(C)C1CCC(N)C([N+](=O)[O-])C1 + ClCl → CC(C)(CCl)C1CCC(N)C([N+](=O)[O-])C1 + Cl,-1.244,-1.218
CC(C)(C)C1CCC(N)C([N+](=O)[O-])C1 + ClCl → CC(C)(C)C1CCC(N)C(Cl)([N+](=O)[O-])C1 + Cl,-1.137,-1.085
CC(C)(C)C1CCC(N)C([N+](=O)[O-])C1 + C → CC + CC(C)C1CCC(N)C([N+](=O)[O-])C1,0.170,0.102
CC(C)(C)C1CCC(N)C([N+](=O)[O-])C1 + 3 [H][H] → CC(C)(C)C1CCC(N)C(N)C1 + 2 O,-4.430,-4.289
CCOc1cccc(N(C)C)c1 + C → CC + COc1cccc(N(C)C)c1,0.255,0.219
CCOc1cccc(N(C)C)c1 + ClCl → CCOc1cc(N(C)C)ccc1Cl + Cl,-1.196,-1.173
CCOc1cccc(N(C)C)c1 + O[N+](=O)[O-] → CCOc1cc(N(C)C)cc([N+](=O)[O-])c1 + O,-1.401,-1.343
CCOc1cccc(N(C)C)c1 + ClCl → CCOc1cccc(N(C)C)c1Cl + Cl,-1.104,-1.048
CCOc1cccc(N(C)C)c1 + O[N+](=O)[O-] → CCOc1cc(N(C)C)ccc1[N+](=O)[O-] + O,-1.151,-1.100
CCOc1cccc(N(C)C)c1 + ClCl → CC(Cl)Oc1cccc(N(C)C)c1 + Cl,-1.422,-1.379
CCOc1cccc(N(C)C)c1 + ClCl → CCOc1cccc(N(C)CCl)c1 + Cl,-1.446,-1.413
C=CC=CC(=O)C(=O)O + Br → C=CC(Br)CC(=O)C(=O)O,-0.412,0.058
C=CC=CC(=O)C(=O)O + CN → C=CC=CC(=O)C(=O)NC + O,-0.470,-0.453
C=CC=CC(=O)C(=O)O + O → C=CC(O)CC(=O)C(=O)O,-0.177,0.314
C=CC=CC(=O)C(=O)O + C=CC=C → O=C(O)C(=O)C=CC1CC=CCC1,-1.543,-0.903
C=CC=CC(=O)C(=O)O + [H][H] → CCC=CC(=O)C(=O)O,-1.142,-0.781
C=CC=CC(=O)C(=O)O + Cl → CC(Cl)C=CC(=O)C(=O)O,-0.464,0.001
C=CC=CC(=O)C(=O)O + [H][H] → C=CCCC(=O)C(=O)O,-0.973,-0.606
C=CC=CC(=O)C(=O)O + CO → C=CC=CC(=O)C(=O)OC + O,-0.106,-0.067